Computed proton affinities (isolated molecules, 298.15 K, ±0.5 kcal/mol):

CC(=O)NC(=O)NCl:

ion formed,atom,proton affinity (kcal/mol)
CC(=[OH+])NC(=O)NCl,O,205.3

CC(=O)NCCC(C)S:

ion formed,atom,proton affinity (kcal/mol)
CC(=[OH+])NCCC(C)S,O,220.0

CC(OO)B(O)O:

ion formed,atom,proton affinity (kcal/mol)
CC([OH+]O)B(O)O,O,191.0
CC(OO)B(O)[OH2+],O,183.8

CCCS(=O)(=O)NCO:

ion formed,atom,proton affinity (kcal/mol)
CCCS(=O)(=[OH+])NCO,O,196.0
CCCS(=O)(=O)NC[OH2+],O,193.0

CC(=O)N=CNC(C)=O:

ion formed,atom,proton affinity (kcal/mol)
CC(=O)NC=[NH+]C(C)=O,N,222.0
CC(=O)NC=NC(C)=[OH+],O,210.3

CCc1cncc(O)c1:

ion formed,atom,proton affinity (kcal/mol)
CCc1c[nH+]cc(O)c1,N,226.3
CCc1cncc([OH2+])c1,O,173.7